Electron affinities of radicals, calculated (isolated molecules, 298.15 K, ±1.8 kJ/mol)

radical: anion, electron affinity (kJ/mol)
[S]c1nc(C2CC2)c[nH]1: [S-]c1nc(C2CC2)c[nH]1, 217
SC1=NC(C2CC2)=C[N]1: Sc1nc(C2CC2)c[n-]1, 224
[S]c1ncc[nH]1: [S-]c1ncc[nH]1, 228
SC1=NC=C[N]1: Sc1ncc[n-]1, 245
[S]c1nc(Cl)c[nH]1: [S-]c1nc(Cl)c[nH]1, 255
SC1=NC(Cl)=C[N]1: Sc1nc(Cl)c[n-]1, 270